## Reaction enthalpies from bond strengths, computed (gas phase, 298.15 K, bond dissociation enthalpies in kJ/mol, machine-learned potential, ±1.9 kJ/mol)

C#CC=CS + ammonia (N) -> C#CC=C(N)S + hydrogen ([H][H]): ΔH 41.3 kJ/mol
  broken: C-H in C#CC=CS 454.3, N-H in ammonia (N) 448.6
  formed: C-N in C#CC=C(N)S 426.2, H-H in hydrogen ([H][H]) 435.4

C#CCC=CC + chlorine (ClCl) -> C#CCC=CCCl + hydrogen chloride (Cl): ΔH -114.9 kJ/mol
  broken: C-H in C#CCC=CC 366.5, Cl-Cl in chlorine (ClCl) 242.0
  formed: C-Cl in C#CCC=CCCl 292.3, H-Cl in hydrogen chloride (Cl) 431.1

C#CCC=CC(=O)O + hydrogen bromide (Br) -> O=C(O)C=CCBr + acetylene (C#C): ΔH 37.7 kJ/mol
  broken: C-C in C#CCC=CC(=O)O 452.6, Br-H in hydrogen bromide (Br) 364.7
  formed: C-Br in O=C(O)C=CCBr 222.4, C-H in acetylene (C#C) 557.2